# Tautomeric equilibria, computed (isolated molecules, 298.15 K, ±0.5 kcal/mol)

| tautomer A | tautomer B | ΔH (A to B) (kcal/mol) | ΔG (A to B) (kcal/mol) |
| --- | --- | --- | --- |
| C=CCc1cc(=O)[nH][nH]1 | C=CCc1cc(O)[nH]n1 | -1.9 | -2.5 |
| C=CCC1=NN=C(O)C1 | C=CCc1cc(O)[nH]n1 | -10.4 | -10.6 |
| C=CCc1cc(O)n[nH]1 | C=CCc1cc(O)[nH]n1 | 3.8 | 3.4 |
| C=CCC1=NNC(=O)C1 | C=CCc1cc(O)[nH]n1 | 3.5 | 3.8 |
| C=CCc1ccn[nH]1 | C=CCc1cc[nH]n1 | 0.0 | -0.1 |
| C=Cc1cc(-c2ccc(Cl)cc2)n[nH]1 | C=Cc1cc(-c2ccc(Cl)cc2)[nH]n1 | 0.6 | 0.7 |
| CC=C1C=C(c2ccc(Cl)cc2)N=N1 | C=Cc1cc(-c2ccc(Cl)cc2)[nH]n1 | -18.2 | -18.0 |
| CC=C1C=C(c2ccccc2)N=N1 | C=Cc1cc(-c2ccccc2)[nH]n1 | -18.6 | -18.4 |
| C=Cc1cc(-c2ccccc2)n[nH]1 | C=Cc1cc(-c2ccccc2)[nH]n1 | 0.0 | 0.1 |
| CC=C1C=C(Br)N=N1 | C=Cc1cc(Br)[nH]n1 | -19.1 | -18.9 |
| C=Cc1cc(Br)n[nH]1 | C=Cc1cc(Br)[nH]n1 | 0.3 | 0.4 |
| C=Cc1cc(C(=O)OC)[nH]n1 | C=Cc1cc(C(=O)OC)n[nH]1 | 2.8 | 2.7 |
| C=CC1=CC(=C(O)OC)N=N1 | C=Cc1cc(C(=O)OC)n[nH]1 | -29.1 | -29.6 |
| CC=C1C=C(C(=O)OC)N=N1 | C=Cc1cc(C(=O)OC)n[nH]1 | -20.9 | -20.8 |
| C=CC1=CC(C(=O)OC)N=N1 | C=Cc1cc(C(=O)OC)n[nH]1 | -28.7 | -28.7 |